Calculated effects of one substituent (isolated molecules, 298.15 K, ±0.6 kcal/mol):

Bond dissociation enthalpy:

substituent: molecule, product, bond dissociation enthalpy (kcal/mol)
4-(trifluoromethyl)phenyl: C#CC(O)Cc1ccc(C(F)(F)F)cc1, C#C[C](O)Cc1ccc(C(F)(F)F)cc1 + [H], 83.8
formyl: C#CC(O)CC=O, C#C[C](O)CC=O + [H], 84.0
carboxy: C#CC(O)CC(=O)O, C#C[C](O)CC(=O)O + [H], 85.5
H: C#CC(C)O, C#C[C](C)O + [H], 82.6
difluoromethyl: C#CC(O)CC(F)F, C#C[C](O)CC(F)F + [H], 83.7
methyl: C#CC(O)CC, C#C[C](O)CC + [H], 82.8
cyanomethyl: C#CC(O)CCC#N, C#C[C](O)CCC#N + [H], 83.9
methoxymethyl: C#CC(O)CCOC, C#C[C](O)CCOC + [H], 83.2
acetyl: C#CC(O)CC(C)=O, C#C[C](O)CC(C)=O + [H], 83.4

Hydrolysis of the C(=O)-N bond with O:

substituent: molecule, product, reaction enthalpy (kcal/mol)
methyl: Cc1cccc(C(=O)NCC(C)(C)C)c1, CC(C)(C)CN + Cc1cccc(C(=O)O)c1, 6.5
hydroxymethyl: CC(C)(C)CNC(=O)c1cccc(CO)c1, CC(C)(C)CN + O=C(O)c1cccc(CO)c1, 6.7
trifluoromethyl: CC(C)(C)CNC(=O)c1cccc(C(F)(F)F)c1, CC(C)(C)CN + O=C(O)c1cccc(C(F)(F)F)c1, 7.0
mercapto: CC(C)(C)CNC(=O)c1cccc(S)c1, CC(C)(C)CN + O=C(O)c1cccc(S)c1, 6.9
ethyl: CCc1cccc(C(=O)NCC(C)(C)C)c1, CC(C)(C)CN + CCc1cccc(C(=O)O)c1, 6.5
vinyl: C=Cc1cccc(C(=O)NCC(C)(C)C)c1, C=Cc1cccc(C(=O)O)c1 + CC(C)(C)CN, 6.6
methoxy: COc1cccc(C(=O)NCC(C)(C)C)c1, CC(C)(C)CN + COc1cccc(C(=O)O)c1, 6.8
cyclopropyl: CC(C)(C)CNC(=O)c1cccc(C2CC2)c1, CC(C)(C)CN + O=C(O)c1cccc(C2CC2)c1, 6.3
carboxy: CC(C)(C)CNC(=O)c1cccc(C(=O)O)c1, CC(C)(C)CN + O=C(O)c1cccc(C(=O)O)c1, 7.2
bromo: CC(C)(C)CNC(=O)c1cccc(Br)c1, CC(C)(C)CN + O=C(O)c1cccc(Br)c1, 7.0
amino: CC(C)(C)CNC(=O)c1cccc(N)c1, CC(C)(C)CN + Nc1cccc(C(=O)O)c1, 6.8
cyano: CC(C)(C)CNC(=O)c1cccc(C#N)c1, CC(C)(C)CN + N#Cc1cccc(C(=O)O)c1, 7.2
fluoro: CC(C)(C)CNC(=O)c1cccc(F)c1, CC(C)(C)CN + O=C(O)c1cccc(F)c1, 6.9
methylthio: CSc1cccc(C(=O)NCC(C)(C)C)c1, CC(C)(C)CN + CSc1cccc(C(=O)O)c1, 6.8
methoxycarbonyl: COC(=O)c1cccc(C(=O)NCC(C)(C)C)c1, CC(C)(C)CN + COC(=O)c1cccc(C(=O)O)c1, 7.2
hydroxy: CC(C)(C)CNC(=O)c1cccc(O)c1, CC(C)(C)CN + O=C(O)c1cccc(O)c1, 6.9
formyl: CC(C)(C)CNC(=O)c1cccc(C=O)c1, CC(C)(C)CN + O=Cc1cccc(C(=O)O)c1, 7.2
nitro: CC(C)(C)CNC(=O)c1cccc([N+](=O)[O-])c1, CC(C)(C)CN + O=C(O)c1cccc([N+](=O)[O-])c1, 7.6
acetyl: CC(=O)c1cccc(C(=O)NCC(C)(C)C)c1, CC(=O)c1cccc(C(=O)O)c1 + CC(C)(C)CN, 7.0
methylsulfonyl: CC(C)(C)CNC(=O)c1cccc(S(C)(=O)=O)c1, CC(C)(C)CN + CS(=O)(=O)c1cccc(C(=O)O)c1, 7.8

Proton affinity:

substituent: molecule, product, proton affinity (kcal/mol)
4-pyridyl: O=CCC([SiH3])Cc1ccncc1, [OH+]=CCC([SiH3])Cc1ccncc1, 195.7
methyl: CCC([SiH3])CC=O, CCC([SiH3])CC=[OH+], 189.0
benzyl: O=CCC([SiH3])CCc1ccccc1, [OH+]=CCC([SiH3])CCc1ccccc1, 200.4
cyano: N#CCC([SiH3])CC=O, N#CCC([SiH3])CC=[OH+], 191.4
H: CC([SiH3])CC=O, CC([SiH3])CC=[OH+], 189.5
cyclopropyl: O=CCC([SiH3])CC1CC1, [OH+]=CCC([SiH3])CC1CC1, 194.7
4-nitrophenyl: O=CCC([SiH3])Cc1ccc([N+](=O)[O-])cc1, O=[N+]([O-])c1ccc(CC([SiH3])CC=[OH+])cc1, 191.9